# Calculated proton affinities of C=Cc1[nH]ncc1C (gas phase, 298.15 K, from a machine-learned potential, ±1.9 kJ/mol)

ion formed: atom, proton affinity (kJ/mol)
C=Cc1[nH][nH+]cc1C: N, 921.4